# Conformers (calculated, isolated molecules, atoms numbered as in the SMILES, hydrogens last, ±0.004 eV)

## CC(=O)N[C@H]1CC[C@@H]2CCC[C@H]21

conformer: shape | relative energy (eV)
- 1: C1-C2-N4-C5 178°; C2-N4-C5-C6 162° | 0.000
- 2: C1-C2-N4-C5 177°; C2-N4-C5-C6 82° | 0.036
- 3: C1-C2-N4-C5 -12°; C2-N4-C5-C6 161° | 0.081
- 4: C1-C2-N4-C5 180°; C2-N4-C5-C6 -56° | 0.105
- 5: C1-C2-N4-C5 11°; C2-N4-C5-C6 81° | 0.125

## CC(=O)N[C@H]1CC[C@@H]2CCC[C@@H]21

- 1: C1-C2-N4-C5 -178°; C2-N4-C5-C6 85° | 0.000
- 2: C1-C2-N4-C5 178°; C2-N4-C5-C6 147° | 0.003
- 3: C1-C2-N4-C5 176°; C2-N4-C5-C6 79° | 0.030
- 4: C1-C2-N4-C5 -178°; C2-N4-C5-C6 -62° | 0.059
- 5: C1-C2-N4-C5 -179°; C2-N4-C5-C6 79° | 0.071

## CC(=O)N[C@@H]1CC[C@@H]2CCC[C@@H]2CC1

- 1: C1-C2-N4-C5 -176°; C2-N4-C5-C6 -150° | 0.000
- 2: C1-C2-N4-C5 179°; C2-N4-C5-C6 -78° | 0.007
- 3: C1-C2-N4-C5 -180°; C2-N4-C5-C6 -155° | 0.017
- 4: C1-C2-N4-C5 -175°; C2-N4-C5-C6 -157° | 0.019
- 5: C1-C2-N4-C5 -179°; C2-N4-C5-C6 -78° | 0.053

## CC(=O)N[C@H]1CC[C@H]2CCC[C@@H]2O1

- 1: C1-C2-N4-C5 -12°; C2-N4-C5-C6 168°; N4 on C5 axial; C9 on C8 equatorial; C11 on C12 equatorial | 0.000
- 2: C1-C2-N4-C5 175°; C2-N4-C5-C6 149°; N4 on C5 axial; C9 on C8 equatorial; C11 on C12 equatorial | 0.031
- 3: C1-C2-N4-C5 -179°; C2-N4-C5-C6 146°; N4 on C5 axial; C9 on C8 equatorial; C11 on C12 equatorial | 0.034
- 4: C1-C2-N4-C5 167°; C2-N4-C5-C6 75°; N4 on C5 axial; C9 on C8 equatorial; C11 on C12 equatorial | 0.039

## CC(=O)N[C@H]1CC[C@@H]2CCC[C@@H]2O1

- 1: C1-C2-N4-C5 -13°; C2-N4-C5-C6 169° | 0.000
- 2: C1-C2-N4-C5 176°; C2-N4-C5-C6 85°; N4 on C5 equatorial; C9 on C8 equatorial; C11 on C12 axial | 0.001
- 3: C1-C2-N4-C5 170°; C2-N4-C5-C6 69° | 0.036
- 4: C1-C2-N4-C5 -172°; C2-N4-C5-C6 -57° | 0.053

## CC(=O)N[C@H]1CC[C@H]2CCCCN[C@H]21

- 1: C1-C2-N4-C5 -179°; C2-N4-C5-C6 82° | 0.000
- 2: C1-C2-N4-C5 180°; C2-N4-C5-C6 82° | 0.015
- 3: C1-C2-N4-C5 -178°; C2-N4-C5-C6 166° | 0.045
- 4: C1-C2-N4-C5 176°; C2-N4-C5-C6 73°; hydrogen bond N4-H···N13 2.12 Å | 0.066
- 5: C1-C2-N4-C5 174°; C2-N4-C5-C6 167° | 0.088